# Calculated electron affinities of radicals (isolated molecules, 298.15 K, ±2 kJ/mol)

radical,anion,electron affinity (kJ/mol)
[CH2]C(=O)NC(O)C(=O)OCC(F)(F)F,[CH2-]C(=O)NC(O)C(=O)OCC(F)(F)F,222.3
CC(=O)[N]C(O)C(=O)OCC(F)(F)F,CC(=O)[N-]C(O)C(=O)OCC(F)(F)F,338.6
CC(=O)N[C](O)C(=O)OCC(F)(F)F,CC(=O)N[C-](O)C(=O)OCC(F)(F)F,172.8
CC(=O)NC([O])C(=O)OCC(F)(F)F,CC(=O)NC([O-])C(=O)OCC(F)(F)F,313.0
[CH2]C(=O)NCCBr,[CH2-]C(=O)NCCBr,169.1
CC(=O)[N]CCBr,CC(=O)[N-]CCBr,295.3
[CH2]S(=O)(=O)N1CCCO1,[CH2-]S(=O)(=O)N1CCCO1,235.9
[CH2]C(=O)Oc1cncc(N(C)C)c1,[CH2-]C(=O)Oc1cncc(N(C)C)c1,224.0